Conformers of ClC/C=N\CBr (calculated, isolated molecules, atoms numbered as in the SMILES, hydrogens last, ±0.1 kcal/mol)

conformer: shape | relative energy (kcal/mol)
1: Cl1-C2-C3-N4 145°; C3-N4-C5-Br6 68° | 0.00
2: Cl1-C2-C3-N4 104°; C3-N4-C5-Br6 -177° | 2.99

11
ClC/C=N\CBr conformer 1, 0.00 kcal/mol
Cl -0.117 0.647 -2.853
C 0.435 0.395 -1.177
C -0.643 0.832 -0.227
N -0.943 0.318 0.896
C -0.250 -0.857 1.346
Br 1.633 -0.514 1.772
H 1.332 0.993 -1.033
H 0.695 -0.653 -1.069
H -1.219 1.697 -0.544
H -0.247 -1.659 0.610
H -0.677 -1.199 2.279

11
ClC/C=N\CBr conformer 2, 2.99 kcal/mol
Cl -0.663 -1.240 2.230
C -0.004 0.208 1.413
C 1.000 -0.229 0.386
N 0.842 -0.284 -0.873
C -0.433 0.090 -1.424
Br -0.428 -0.165 -3.348
H 0.469 0.813 2.180
H -0.843 0.747 0.987
H 1.962 -0.551 0.774
H -0.660 1.142 -1.277
H -1.242 -0.532 -1.050